# Calculated bonds broken and formed (isolated molecules, 298.15 K, bond dissociation enthalpies in kJ/mol, machine-learned potential, ±2 kJ/mol)

CSCC=CC(=O)CC#N + hydrogen chloride (Cl) -> N#CCC(=O)Cl + C=CCSC; broken C-C in CSCC=CC(=O)CC#N 416, Cl-H in hydrogen chloride (Cl) 431; formed C-Cl in N#CCC(=O)Cl 348, C-H in C=CCSC 466; ΔH 847 - 814 = 33 kJ/mol